Bond strengths (computed, isolated molecules, 298.15 K, some bonds left out, from a machine-learned potential, ±0.5 kcal/mol)

CC(=O)NCC(=O)C=CCCN:

bond: radicals formed, bond dissociation enthalpy (kcal/mol)
- N-H: CC(=O)[N]CC(=O)C=CCCN + hydrogen atom ([H]), 111.8
- C-H: CC(=O)NCC(=O)[C]=CCCN + hydrogen atom ([H]), 109.5
- C-H: CC(=O)NCC(=O)C=[C]CCN + hydrogen atom ([H]), 107.7
- C-C: [CH]=CC(=O)CNC(C)=O + [CH2]CN, 102.9
- N-H: CC(=O)NCC(=O)C=CCC[NH] + hydrogen atom ([H]), 99.8
- C-C: CC(=O)NC[C]=O + [CH]=CCCN, 99.7
- C-H: [CH2]C(=O)NCC(=O)C=CCCN + hydrogen atom ([H]), 98.4
- C-N: acetyl radical (C[C]=O) + [NH]CC(=O)C=CCCN, 97.5
- C-N: CC([NH])=O + [CH2]C(=O)C=CCCN, 91.9
- C-H: CC(=O)NCC(=O)C=CC[CH]N + hydrogen atom ([H]), 91.5
- C-C: methyl radical ([CH3]) + NCCC=CC(=O)CN[C]=O, 88.8
- C-N: [CH2]CC=CC(=O)CNC(C)=O + amino radical ([NH2]), 86.5
- C-H: CC(=O)NCC(=O)C=C[CH]CN + hydrogen atom ([H]), 83.3
- C-H: CC(=O)N[CH]C(=O)C=CCCN + hydrogen atom ([H]), 81.4
- C-C: [CH2]NC(C)=O + NCCC=C[C]=O, 78.5
- C-C: [CH2]C=CC(=O)CNC(C)=O + [CH2]N, 65.3

CC(=O)NCC(=O)C=CCN:

- C-H: CC(=O)NCC(=O)[C]=CCN + hydrogen atom ([H]), 111.4
- C-H: CC(=O)NCC(=O)C=[C]CN + hydrogen atom ([H]), 107.7
- N-H: CC(=O)NCC(=O)C=CC[NH] + hydrogen atom ([H]), 100.2
- C-C: CC(=O)NC[C]=O + [CH]=CCN, 100.1
- C-H: [CH2]C(=O)NCC(=O)C=CCN + hydrogen atom ([H]), 98.6
- C-N: acetyl radical (C[C]=O) + [NH]CC(=O)C=CCN, 97.6
- C-C: [CH]=CC(=O)CNC(C)=O + [CH2]N, 95.2
- C-N: CC([NH])=O + [CH2]C(=O)C=CCN, 91.6
- C-C: methyl radical ([CH3]) + NCC=CC(=O)CN[C]=O, 89.0
- C-H: CC(=O)N[CH]C(=O)C=CCN + hydrogen atom ([H]), 81.3
- C-C: [CH2]NC(C)=O + NCC=C[C]=O, 78.8
- C-H: CC(=O)NCC(=O)C=C[CH]N + hydrogen atom ([H]), 72.0
- C-N: [CH2]C=CC(=O)CNC(C)=O + amino radical ([NH2]), 68.5

CC(=O)NCC(=O)C=CCO:

- N-H: CC(=O)[N]CC(=O)C=CCO + hydrogen atom ([H]), 111.1
- C-H: CC(=O)NCC(=O)[C]=CCO + hydrogen atom ([H]), 110.8
- C-H: CC(=O)NCC(=O)C=[C]CO + hydrogen atom ([H]), 107.4
- O-H: CC(=O)NCC(=O)C=CC[O] + hydrogen atom ([H]), 105.7
- C-C: CC(=O)NC[C]=O + [CH]=CCO, 99.7
- C-C: [CH]=CC(=O)CNC(C)=O + [CH2]O, 98.8
- C-H: [CH2]C(=O)NCC(=O)C=CCO + hydrogen atom ([H]), 98.5
- C-N: acetyl radical (C[C]=O) + [NH]CC(=O)C=CCO, 97.8
- C-N: CC([NH])=O + [CH2]C(=O)C=CCO, 91.7
- C-C: methyl radical ([CH3]) + O=[C]NCC(=O)C=CCO, 88.9
- C-H: CC(=O)N[CH]C(=O)C=CCO + hydrogen atom ([H]), 80.2
- C-C: [CH2]NC(C)=O + O=[C]C=CCO, 79.1
- C-O: [CH2]C=CC(=O)CNC(C)=O + hydroxyl radical ([OH]), 76.3
- C-H: CC(=O)NCC(=O)C=C[CH]O + hydrogen atom ([H]), 68.1

CC(=O)NCC(=O)C=CCS:

- N-H: CC(=O)[N]CC(=O)C=CCS + hydrogen atom ([H]), 111.6
- C-H: CC(=O)NCC(=O)[C]=CCS + hydrogen atom ([H]), 109.4
- C-H: CC(=O)NCC(=O)C=[C]CS + hydrogen atom ([H]), 107.5
- C-C: CC(=O)NC[C]=O + [CH]=CCS, 99.5
- C-H: [CH2]C(=O)NCC(=O)C=CCS + hydrogen atom ([H]), 99.0
- C-N: acetyl radical (C[C]=O) + [NH]CC(=O)C=CCS, 97.6
- C-C: [CH]=CC(=O)CNC(C)=O + [CH2]S, 95.8
- C-N: CC([NH])=O + [CH2]C(=O)C=CCS, 91.8
- C-C: methyl radical ([CH3]) + O=[C]NCC(=O)C=CCS, 89.2
- S-H: CC(=O)NCC(=O)C=CC[S] + hydrogen atom ([H]), 87.8
- C-H: CC(=O)N[CH]C(=O)C=CCS + hydrogen atom ([H]), 80.2
- C-H: CC(=O)NCC(=O)C=C[CH]S + hydrogen atom ([H]), 78.8
- C-C: [CH2]NC(C)=O + O=[C]C=CCS, 78.7
- C-S: [CH2]C=CC(=O)CNC(C)=O + sulfanyl radical ([SH]), 57.1

CC(=O)NCC(=O)C=CC[N+](=O)[O-]:

- C-H: CC(=O)NCC(=O)C=[C]C[N+](=O)[O-] + hydrogen atom ([H]), 110.7
- N-H: CC(=O)[N]CC(=O)C=CC[N+](=O)[O-] + hydrogen atom ([H]), 110.3
- C-H: CC(=O)NCC(=O)[C]=CC[N+](=O)[O-] + hydrogen atom ([H]), 109.3
- C-C: [CH]=CC(=O)CNC(C)=O + [CH2][N+](=O)[O-], 99.9
- C-H: [CH2]C(=O)NCC(=O)C=CC[N+](=O)[O-] + hydrogen atom ([H]), 98.5
- C-C: CC(=O)NC[C]=O + [CH]=CC[N+](=O)[O-], 98.3
- C-N: acetyl radical (C[C]=O) + [NH]CC(=O)C=CC[N+](=O)[O-], 97.5
- C-N: CC([NH])=O + [CH2]C(=O)C=CC[N+](=O)[O-], 90.4
- C-C: methyl radical ([CH3]) + O=[C]NCC(=O)C=CC[N+](=O)[O-], 89.6
- C-H: CC(=O)NCC(=O)C=C[CH][N+](=O)[O-] + hydrogen atom ([H]), 83.0
- C-C: [CH2]NC(C)=O + O=[C]C=CC[N+](=O)[O-], 79.5
- C-H: CC(=O)N[CH]C(=O)C=CC[N+](=O)[O-] + hydrogen atom ([H]), 79.3
- C-N: [CH2]C=CC(=O)CNC(C)=O + O=[N+][O-], 41.1

CC(=O)NCC=CC(=O)CBr:

- C-H: CC(=O)NCC=[C]C(=O)CBr + hydrogen atom ([H]), 109.8
- N-H: CC(=O)[N]CC=CC(=O)CBr + hydrogen atom ([H]), 108.9
- C-H: CC(=O)NC[C]=CC(=O)CBr + hydrogen atom ([H]), 108.0
- C-H: [CH2]C(=O)NCC=CC(=O)CBr + hydrogen atom ([H]), 98.5
- C-N: acetyl radical (C[C]=O) + [NH]CC=CC(=O)CBr, 97.2
- C-C: [CH]=CCNC(C)=O + O=[C]CBr, 96.3
- C-C: [CH2]NC(C)=O + [CH]=CC(=O)CBr, 95.4
- C-H: CC(=O)NCC=CC(=O)[CH]Br + hydrogen atom ([H]), 91.5
- C-C: methyl radical ([CH3]) + O=[C]NCC=CC(=O)CBr, 88.9
- C-C: CC(=O)NCC=C[C]=O + [CH2]Br, 81.4
- C-N: CC([NH])=O + [CH2]C=CC(=O)CBr, 77.7
- C-H: CC(=O)N[CH]C=CC(=O)CBr + hydrogen atom ([H]), 71.0
- C-Br: [CH2]C(=O)C=CCNC(C)=O + bromine atom ([Br]), 62.8